Conformers (computed, gas phase, atoms numbered as in the SMILES, hydrogens last, ±0.1 kcal/mol)

COc1ccc(/C(C)=C/[N+](=O)[O-])cc1:

conformer,shape,relative energy (kcal/mol)
1,C1-O2-C3-C4 179°; C5-C6-C7-C8 37°; C7-C9-N10-O11 -18°,0.00
2,C1-O2-C3-C4 179°; C5-C6-C7-C8 -147°; C7-C9-N10-O11 -20°,0.05
3,C1-O2-C3-C4 -179°; C5-C6-C7-C8 40°; C7-C9-N10-O11 177°,0.06

COc1ccc(/C(C)=C\[N+](=O)[O-])cc1:

conformer,shape,relative energy (kcal/mol)
1,C1-O2-C3-C4 2°; C5-C6-C7-C8 125°; C7-C9-N10-O11 -30°,0.00
2,C1-O2-C3-C4 179°; C5-C6-C7-C8 84°; C7-C9-N10-O11 -4°,0.79

COCC=C=CN:

conformer,shape,relative energy (kcal/mol)
1,C1-O2-C3-C4 -71°; O2-C3-C4-C5 122°; C5-C6-N7-H15 -16°,0.00
2,C1-O2-C3-C4 71°; O2-C3-C4-C5 -125°; C5-C6-N7-H15 141°,0.01
3,C1-O2-C3-C4 69°; O2-C3-C4-C5 -125°; C5-C6-N7-H15 141°,0.06
4,C1-O2-C3-C4 -178°; O2-C3-C4-C5 -128°; C5-C6-N7-H15 -16°,0.47
5,C1-O2-C3-C4 178°; O2-C3-C4-C5 127°; C5-C6-N7-H15 141°,0.54

O=[N+]([O-])[C@@H](F)CCO:

conformer,shape,relative energy (kcal/mol)
1,O1-N2-C4-F5 163°; N2-C4-C6-C7 178°; C4-C6-C7-O8 -61°; C6-C7-O8-H14 176°,0.00
2,O1-N2-C4-F5 149°; N2-C4-C6-C7 67°; C4-C6-C7-O8 62°; C6-C7-O8-H14 -166°,0.44
3,O1-N2-C4-F5 157°; N2-C4-C6-C7 -66°; C4-C6-C7-O8 76°; C6-C7-O8-H14 -85°; hydrogen bond O8-H···O3 2.21 Å,0.69
4,O1-N2-C4-F5 -17°; N2-C4-C6-C7 -59°; C4-C6-C7-O8 -176°; C6-C7-O8-H14 180°,1.42
5,O1-N2-C4-F5 4°; N2-C4-C6-C7 -66°; C4-C6-C7-O8 61°; C6-C7-O8-H14 62°,1.69

C[Si](C)(C)C(=O)/C=C\[C@@H](O)c1ccc(N)cc1:

conformer,shape,relative energy (kcal/mol)
1,C1-Si2-C5-O6 -179°; Si2-C5-C7-C8 153°; C7-C8-C9-O10 74°; C8-C9-O10-H30 -69°; C8-C9-C11-C12 69°; hydrogen bond O10-H···O6 1.97 Å,0.00
2,C1-Si2-C5-O6 -1°; Si2-C5-C7-C8 158°; C7-C8-C9-O10 72°; C8-C9-O10-H30 -69°; C8-C9-C11-C12 86°; hydrogen bond O10-H···O6 1.95 Å,0.19
3,C1-Si2-C5-O6 119°; Si2-C5-C7-C8 -159°; C7-C8-C9-O10 141°; C8-C9-O10-H30 172°; C8-C9-C11-C12 102°,0.79
4,C1-Si2-C5-O6 -20°; Si2-C5-C7-C8 -156°; C7-C8-C9-O10 138°; C8-C9-O10-H30 173°; C8-C9-C11-C12 95°,0.85
5,C1-Si2-C5-O6 114°; Si2-C5-C7-C8 -168°; C7-C8-C9-O10 147°; C8-C9-O10-H30 172°; C8-C9-C11-C12 108°,0.89

C=CC[C@@H](C=C)C[C@@H](C=C)CN:

conformer,shape,relative energy (kcal/mol)
1,C1-C2-C3-C4 -135°; C2-C3-C4-C5 66°; C3-C4-C5-C6 11°; C3-C4-C7-C8 63°; C4-C7-C8-C9 57°,0.00
2,C1-C2-C3-C4 118°; C2-C3-C4-C5 61°; C3-C4-C5-C6 -120°; C3-C4-C7-C8 62°; C4-C7-C8-C9 61°,0.13
3,C1-C2-C3-C4 119°; C2-C3-C4-C5 61°; C3-C4-C5-C6 -118°; C3-C4-C7-C8 62°; C4-C7-C8-C9 56°,0.23
4,C1-C2-C3-C4 -124°; C2-C3-C4-C5 63°; C3-C4-C5-C6 -118°; C3-C4-C7-C8 178°; C4-C7-C8-C9 178°,0.32
5,C1-C2-C3-C4 109°; C2-C3-C4-C5 57°; C3-C4-C5-C6 112°; C3-C4-C7-C8 166°; C4-C7-C8-C9 160°,0.55